Bond dissociation enthalpies (calculated, gas phase, 298.15 K, machine-learned potential, ±2 kJ/mol):

**COc1cc(S)ccc1OC(C)=O**

bond: radicals formed, bond dissociation enthalpy (kJ/mol)
C-O: [CH3] (methyl radical) + CC(=O)Oc1ccc(S)cc1[O], 264.8
C-O: C[O] (methoxy radical) + CC(=O)Oc1[c]cc(S)cc1, 426.3
C-S: COc1c[c]ccc1OC(C)=O + [SH] (sulfanyl radical), 366.8
C-O: COc1[c]ccc(S)c1 + CC([O])=O, 414.7
C-O: COc1cc(S)ccc1[O] + C[C]=O (acetyl radical), 298.7
C-C: COc1cc(S)ccc1O[C]=O + [CH3] (methyl radical), 393.6
C-H: [CH2]Oc1cc(S)ccc1OC(C)=O + [H] (hydrogen atom), 412.2
C-H: COc1[c]c(S)ccc1OC(C)=O + [H] (hydrogen atom), 473.3
S-H: COc1cc([S])ccc1OC(C)=O + [H] (hydrogen atom), 331.5
C-H: COc1cc(S)[c]cc1OC(C)=O + [H] (hydrogen atom), 476.8
C-H: COc1cc(S)c[c]c1OC(C)=O + [H] (hydrogen atom), 479.6
C-H: [CH2]C(=O)Oc1ccc(S)cc1OC + [H] (hydrogen atom), 412.8

**COc1cc(SC)ccc1Cl**

C-O: [CH3] (methyl radical) + CSc1ccc(Cl)c([O])c1, 259.2
C-O: C[O] (methoxy radical) + CSc1c[c]c(Cl)cc1, 426.1
C-S: COc1c[c]ccc1Cl + C[S], 358.6
C-S: COc1cc([S])ccc1Cl + [CH3] (methyl radical), 274.7
C-Cl: COc1[c]ccc(SC)c1 + [Cl] (chlorine atom), 395.8
C-H: [CH2]Oc1cc(SC)ccc1Cl + [H] (hydrogen atom), 410.7
C-H: COc1[c]c(SC)ccc1Cl + [H] (hydrogen atom), 466.0
C-H: [CH2]Sc1ccc(Cl)c(OC)c1 + [H] (hydrogen atom), 389.1
C-H: COc1cc(SC)[c]cc1Cl + [H] (hydrogen atom), 470.1
C-H: COc1cc(SC)c[c]c1Cl + [H] (hydrogen atom), 473.0